## Electron affinities of radicals, calculated (isolated molecules, 298.15 K, ±1.8 kJ/mol)

radical,anion,electron affinity (kJ/mol)
[C]#CCC1COOC1,[C-]#CCC1COOC1,307.6
CC(F)[S],CC(F)[S-],233.6